# Electron affinities of radicals, calculated (gas phase, 298.15 K, ±0.6 kcal/mol)

radical	anion	electron affinity (kcal/mol)
C=COCC(=C)c1ccc([NH])cc1	C=COCC(=C)c1ccc([NH-])cc1	43.9